**Electron affinities of radicals, computed (isolated molecules, 298.15 K, from a machine-learned potential, ±2 kJ/mol)**

radical,anion,electron affinity (kJ/mol)
CC(C)ON=C([NH])c1nnns1,CC(C)ON=C([NH-])c1nnns1,260
CC(C)O[N]C1CCC1,CC(C)O[N-]C1CCC1,53
CC(C)O[N]c1ccnnc1C(O)c1ccc(C(=O)O)cc1,CC(C)O[N-]c1ccnnc1C(O)c1ccc(C(=O)O)cc1,264
CC(C)ONc1ccnnc1C(O)c1ccc(C([O])=O)cc1,CC(C)ONc1ccnnc1C(O)c1ccc(C(=O)[O-])cc1,373
CC(C)OC1=CC=C[N]1,CC(C)Oc1ccc[n-]1,168
CC(C)SC1C[N]1,CC(C)SC1C[N-]1,143
CC(C)SC1=CN=C[N]1,CC(C)Sc1cnc[n-]1,257
CC(C)C1=C(N)C=N[N]1,CC(C)c1[n-]ncc1N,211
CC(C)c1[nH]ncc1[NH],CC(C)c1[nH]ncc1[NH-],104